**Calculated reaction enthalpies from bond strengths (gas phase, 298.15 K, bond dissociation enthalpies in kcal/mol, ±0.5 kcal/mol)**

C=CC(=C)C#CC + F (hydrogen fluoride) -> CF (fluoromethane) + C#CC(=C)C=C; broken C-C in C=CC(=C)C#CC 123.9, F-H in F (hydrogen fluoride) 136.3; formed C-F in CF (fluoromethane) 110.3, C-H in C#CC(=C)C=C 131.3; ΔH 260.2 - 241.6 = 18.6 kcal/mol

C#CCC1CC1CC + CCl (chloromethane) -> C#CCC1CC1C(C)C + Cl (hydrogen chloride); broken C-H in C#CCC1CC1CC 97.2, C-Cl in CCl (chloromethane) 83.6; formed C-C in C#CCC1CC1C(C)C 87.1, H-Cl in Cl (hydrogen chloride) 103.0; ΔH 180.8 - 190.1 = -9.3 kcal/mol